Relaxed molecules: computed positions (Å); atoms in the order of the SMILES, hydrogens last

CCCC(=O)/N=C\S(C)(=O)=O

atom,x (Å),y (Å),z (Å)
C1,3.08,-1.60,-0.61
C2,1.82,-1.28,0.19
C3,0.60,-1.19,-0.71
C4,-0.65,-0.90,0.05
O5,-0.81,-1.04,1.24
N6,-1.77,-0.55,-0.77
C7,-2.21,0.62,-0.85
S8,-1.44,2.06,-0.07
C9,-2.04,2.00,1.59
O10,-1.99,3.20,-0.73
O11,-0.03,1.81,-0.05
H12,3.27,-0.84,-1.36
H13,2.98,-2.56,-1.12
H14,3.95,-1.66,0.04
H15,1.65,-2.03,0.95
H16,1.94,-0.32,0.70
H17,0.44,-2.13,-1.25
H18,0.73,-0.42,-1.48
H19,-3.09,0.86,-1.45
H20,-1.59,2.85,2.09
H21,-1.71,1.06,2.03
H22,-3.12,2.09,1.58

Angles: C1–C2–C3 111°, C2–C3–C4 113°, C3–C4–O5 126°, C3–C4–N6 114°, O5–C4–N6 119°, C4–N6–C7 123°, N6–C7–S8 124°, C7–S8–C9 104°, C7–S8–O10 106°, C7–S8–O11 107°, C9–S8–O10 109°, C9–S8–O11 108°, O10–S8–O11 122°

N6=C7 Z: C4 and S8 on the same side

C/N=C(/Cc1ccc(Cl)cc1)[S@](C)=O

atom,x (Å),y (Å),z (Å)
C1,3.51,-0.12,0.49
N2,2.33,0.67,0.83
C3,1.26,0.11,1.18
C4,0.03,0.91,1.51
C5,-0.96,0.88,0.37
C6,-0.67,1.55,-0.82
C7,-1.54,1.51,-1.90
C8,-2.71,0.77,-1.79
Cl9,-3.80,0.70,-3.13
C10,-3.02,0.08,-0.62
C11,-2.14,0.14,0.45
S12,1.05,-1.71,1.39
C13,0.75,-2.04,-0.36
O14,-0.24,-1.90,2.10
H15,3.49,-1.14,0.87
H16,4.39,0.40,0.87
H17,3.60,-0.15,-0.60
H18,-0.44,0.51,2.41
H19,0.36,1.93,1.70
H20,0.25,2.12,-0.89
H21,-1.32,2.03,-2.81
H22,-3.94,-0.49,-0.56
H23,-2.35,-0.41,1.36
H24,0.59,-3.11,-0.45
H25,-0.12,-1.49,-0.69
H26,1.63,-1.75,-0.93

Angles: C1–N2–C3 121°, N2–C3–C4 121°, N2–C3–S12 125°, C4–C3–S12 114°, C3–C4–C5 111°, C4–C5–C6 120°, C4–C5–C11 121°, C6–C5–C11 119°, C5–C6–C7 121°, C6–C7–C8 119°, C7–C8–Cl9 119°, C7–C8–C10 121°, Cl9–C8–C10 119°, C8–C10–C11 119°, C5–C11–C10 121°, C3–S12–C13 95°, C3–S12–O14 106°, C13–S12–O14 107°

N2=C3 Z: C1 and S12 on the same side

Nc1ccc([C@H]2C(=O)OC[C@H]2CCO)cc1

atom,x (Å),y (Å),z (Å)
N1,-1.61,2.66,3.40
C2,-0.87,1.74,2.65
C3,-1.36,0.46,2.41
C4,-0.65,-0.43,1.62
C5,0.56,-0.06,1.03
C6,1.33,-0.98,0.10
C7,1.16,-2.43,0.53
O8,1.70,-3.01,1.43
O9,0.24,-3.04,-0.27
C10,-0.24,-2.12,-1.27
C11,0.80,-1.01,-1.35
C12,0.30,0.32,-1.88
C13,0.00,0.30,-3.36
O14,-1.06,-0.62,-3.59
C15,1.05,1.22,1.28
C16,0.34,2.11,2.08
H17,-2.25,2.23,4.06
H18,-1.06,3.37,3.84
H19,-2.29,0.14,2.86
H20,-1.04,-1.43,1.47
H21,2.38,-0.73,0.15
H22,-0.37,-2.67,-2.19
H23,-1.21,-1.73,-0.95
H24,1.62,-1.36,-1.98
H25,-0.59,0.63,-1.34
H26,1.06,1.09,-1.70
H27,-0.28,1.31,-3.69
H28,0.89,0.00,-3.92
H29,-1.29,-0.59,-4.52
H30,1.99,1.53,0.85
H31,0.74,3.11,2.26

Angles: N1–C2–C3 121°, N1–C2–C16 120°, C3–C2–C16 119°, C2–C3–C4 121°, C3–C4–C5 121°, C4–C5–C6 123°, C4–C5–C15 118°, C6–C5–C15 119°, C5–C6–C7 110°, C5–C6–C11 114°, C7–C6–C11 102°, C6–C7–O8 129°, C6–C7–O9 110°, O8–C7–O9 122°, C7–O9–C10 110°, O9–C10–C11 106°, C6–C11–C10 101°, C6–C11–C12 115°, C10–C11–C12 116°, C11–C12–C13 113°, C12–C13–O14 108°, C5–C15–C16 121°, C2–C16–C15 121°

CCCCCCl

atom,x (Å),y (Å),z (Å)
C1,0.26,-1.85,1.74
C2,0.54,-0.46,1.20
C3,-0.16,-0.20,-0.12
C4,0.14,1.19,-0.68
C5,-0.47,1.45,-2.04
Cl6,-2.26,1.49,-1.96
H7,-0.80,-1.99,1.92
H8,0.78,-2.03,2.68
H9,0.58,-2.62,1.03
H10,0.23,0.29,1.93
H11,1.62,-0.33,1.07
H12,0.15,-0.95,-0.85
H13,-1.24,-0.31,0.01
H14,-0.20,1.95,0.02
H15,1.22,1.31,-0.79
H16,-0.17,2.41,-2.44
H17,-0.22,0.66,-2.75

Angles: C1–C2–C3 112°, C2–C3–C4 113°, C3–C4–C5 114°, C4–C5–Cl6 111°